Computed bonds broken and formed (gas phase, 298.15 K, bond dissociation enthalpies in kJ/mol, ±1.8 kJ/mol)

COC1COC1=O + Cl (hydrogen chloride) → COC1(Cl)COC1=O + [H][H] (hydrogen); broken C-H in COC1COC1=O 375.7, Cl-H in Cl (hydrogen chloride) 431.1; formed C-Cl in COC1(Cl)COC1=O 316.2, H-H in [H][H] (hydrogen) 435.4; ΔH 806.8 - 751.6 = 55.2 kJ/mol

CCC([SiH3])Br + S (hydrogen sulfide) → [SiH3]C(Br)CCS + [H][H] (hydrogen); broken C-H in CCC([SiH3])Br 427.0, S-H in S (hydrogen sulfide) 380.5; formed C-S in [SiH3]C(Br)CCS 313.8, H-H in [H][H] (hydrogen) 435.4; ΔH 807.5 - 749.2 = 58.3 kJ/mol